Calculated positions (Å), relaxed molecules. Atoms in no particular order

{"atoms": ["C", "H", "H", "F", "H", "H", "H", "C", "C", "H", "H", "C", "C", "C", "C", "H", "H", "C", "Cl", "H", "H", "Br", "C", "C"],
 "positions": [[-1.826, 1.59, 1.598], [1.964, -0.808, 1.452], [1.725, -2.292, -0.495], [-1.874, 3.92, 1.308], [-0.739, -0.615, -1.153], [0.733, -2.729, -2.802], [-0.861, -2.047, -3.189], [0.127, 2.792, 0.823], [-0.115, -1.501, -1.24], [0.586, 3.733, 0.559], [1.772, -0.601, -0.984], [0.223, 0.383, 1.11], [0.979, -0.913, 0.994], [1.174, -1.349, -0.46], [0.826, 1.593, 0.759], [-1.591, -0.529, 1.797], [-2.856, 1.614, 1.92], [-1.108, 0.401, 1.527], [0.864, -0.505, -3.564], [0.451, -1.693, 1.541], [1.858, 1.6, 0.434], [-1.203, -2.947, -0.481], [-1.191, 2.764, 1.243], [0.087, -1.862, -2.696]]}

Bonds of each atom but hydrogen, with their lengths:
C1: H17 1.079, C18 1.391, C23 1.381
F4: C23 1.344
C8: H10 1.080, C15 1.389, C23 1.384
C9: H5 1.087, C14 1.514, Br22 1.962, C24 1.514
C12: C13 1.505, C15 1.397, C18 1.395
C13: H2 1.091, C12 1.505, C14 1.530, H20 1.089
C14: H3 1.093, C9 1.514, H11 1.092, C13 1.530
C15: C8 1.389, C12 1.397, H21 1.082
C18: C1 1.391, C12 1.395, H16 1.082
Cl19: C24 1.788
Br22: C9 1.962
C23: C1 1.381, F4 1.344, C8 1.384
C24: H6 1.086, H7 1.084, C9 1.514, Cl19 1.788

Aromatic bonds: C1:C18, C1:C23, C8:C15, C8:C23, C12:C15, C12:C18

SMILES: Fc1ccc(CC[C@H](Br)CCl)cc1

Atoms in the order of the SMILES: F4, C23, C8, C15, C12, C13, C14, C9, Br22, C24, Cl19, C18, C1


{"atoms": ["C", "C", "C", "C", "H", "F", "C", "F", "O", "H", "H", "H", "C", "H", "H", "H", "H"],
 "positions": [[-0.736, 0.876, 1.974], [-0.144, -0.05, 0.973], [0.837, -0.136, -1.838], [0.265, -1.199, -2.384], [-0.84, -0.29, 0.166], [-0.433, -1.12, -3.524], [1.621, -0.25, -0.573], [0.146, -1.268, 1.592], [1.028, 0.494, 0.498], [0.303, -2.204, -1.988], [-2.414, 1.966, 2.624], [1.736, -1.294, -0.277], [-1.994, 1.294, 1.891], [0.732, 0.834, -2.304], [2.609, 0.184, -0.69], [-0.078, 1.185, 2.775], [-2.638, 0.975, 1.082]]}

Bonds of each atom but hydrogen, with their lengths:
C1: C2 1.487, C13 1.328, H16 1.082
C2: C1 1.487, H5 1.092, F8 1.397, O9 1.377
C3: C4 1.325, C7 1.493, H14 1.081
C4: C3 1.325, F6 1.339, H10 1.081
F6: C4 1.339
C7: C3 1.493, O9 1.433, H12 1.091, H15 1.085
F8: C2 1.397
O9: C2 1.377, C7 1.433
C13: C1 1.328, H11 1.079, H17 1.082

Double bonds: C1=C13, C3=C4

SMILES: C=C[C@H](F)OC/C=C/F

Atoms in the order of the SMILES: C13, C1, C2, F8, O9, C7, C3, C4, F6